Conformers, computed (isolated molecules, atoms numbered as in the SMILES, hydrogens last, ±0.004 eV)

**C[Si](C)(C)c1cc(C(N)=O)ccn1**

conformer: shape | ΔE (eV)
1: C1-Si2-C5-C6 -118°; C6-C7-C8-N9 -17°; C7-C8-N9-H24 -17° | 0.000
2: C1-Si2-C5-C6 -2°; C6-C7-C8-N9 161°; C7-C8-N9-H24 -20° | 0.005
3: C1-Si2-C5-C6 -176°; C6-C7-C8-N9 21°; C7-C8-N9-H24 172° | 0.044

**O=CN(CB(O)O)CB(O)O**

1: O1-C2-N3-C4 -167°; C2-N3-C4-B5 101°; N3-C4-B5-O6 -19°; C4-B5-O6-H15 3°; C4-B5-O7-H16 177°; hydrogen bond O11-H···O1 1.85 Å | 0.000
2: O1-C2-N3-C4 -174°; C2-N3-C4-B5 -116°; N3-C4-B5-O6 17°; C4-B5-O6-H15 -1°; C4-B5-O7-H16 -178°; hydrogen bond O10-H···O1 1.85 Å | 0.035
3: O1-C2-N3-C4 -174°; C2-N3-C4-B5 115°; N3-C4-B5-O6 -17°; C4-B5-O6-H15 179°; C4-B5-O7-H16 -3°; hydrogen bond O11-H···O1 1.84 Å | 0.078

**CO[C@]1(C(F)(F)F)CCC[C@@H]1N(C)C**

1: C1-O2-C3-C4 168°; O2-C3-C4-F5 -59°; C10-C11-N12-C13 172° | 0.000
2: C1-O2-C3-C4 -46°; O2-C3-C4-F5 -166°; C10-C11-N12-C13 85° | 0.013
3: C1-O2-C3-C4 59°; O2-C3-C4-F5 40°; C10-C11-N12-C13 84° | 0.039
4: C1-O2-C3-C4 60°; O2-C3-C4-F5 163°; C10-C11-N12-C13 -71° | 0.053

**N#C[C@H](CO)c1ccccc1**

1: C2-C3-C4-O5 60°; C3-C4-O5-H15 -69°; C2-C3-C6-C7 29° | 0.000
2: C2-C3-C4-O5 175°; C3-C4-O5-H15 66°; C2-C3-C6-C7 -147° | 0.005
3: C2-C3-C4-O5 -60°; C3-C4-O5-H15 70°; C2-C3-C6-C7 -151° | 0.049
4: C2-C3-C4-O5 65°; C3-C4-O5-H15 -161°; C2-C3-C6-C7 28° | 0.076
5: C2-C3-C4-O5 174°; C3-C4-O5-H15 -80°; C2-C3-C6-C7 -149° | 0.106

**CCO[C@H]1CS[C@H]2[C@@H](C1)C[C@H]1[C@@H](N)[C@H](C(N)=O)[C@@H](Br)[C@@H]12**

1: C1-C2-O3-C4 -178°; C2-O3-C4-C5 156°; C11-C12-N13-H37 172°; C12-C14-C15-N16 169°; C14-C15-N16-H40 11° | 0.000
2: C1-C2-O3-C4 171°; C2-O3-C4-C5 60°; C11-C12-N13-H37 -73°; C12-C14-C15-N16 169°; C14-C15-N16-H40 170°; O3 on C4 axial; C20 on C7 axial; C10 on C8 equatorial | 0.016
3: C1-C2-O3-C4 -179°; C2-O3-C4-C5 157°; C11-C12-N13-H37 -71°; C12-C14-C15-N16 164°; C14-C15-N16-H40 10° | 0.024
4: C1-C2-O3-C4 71°; C2-O3-C4-C5 132°; C11-C12-N13-H37 -67°; C12-C14-C15-N16 87°; C14-C15-N16-H40 -171° | 0.098

**CCO[C@H]1CS[C@H]2[C@@H](C1)C[C@@H]1[C@@H](N)[C@H](C(N)=O)[C@@H](Br)[C@H]12**

1: C1-C2-O3-C4 -174°; C2-O3-C4-C5 169°; C11-C12-N13-H37 52°; C12-C14-C15-N16 61°; C14-C15-N16-H40 -172° | 0.000
2: C1-C2-O3-C4 -69°; C2-O3-C4-C5 173°; C11-C12-N13-H37 -66°; C12-C14-C15-N16 61°; C14-C15-N16-H40 -171° | 0.068
3: C1-C2-O3-C4 -180°; C2-O3-C4-C5 80°; C11-C12-N13-H37 61°; C12-C14-C15-N16 -176°; C14-C15-N16-H40 -178° | 0.128
4: C1-C2-O3-C4 -76°; C2-O3-C4-C5 169°; C11-C12-N13-H37 62°; C12-C14-C15-N16 125°; C14-C15-N16-H40 8° | 0.203